Reaction thermochemistry, calculated (isolated molecules, 298.15 K, machine-learned potential, ±0.03 eV)

{"reaction": "CSc1cccc(NC(=O)CCl)c1 + water, O -> CSc1cccc(NC(=O)CO)c1 + hydrogen chloride, Cl", "type": "exchange of chlorine for hydroxyl", "delta_h_ev": 0.176, "gibbs_energy_of_reaction_ev": 0.176}
{"reaction": "CSc1cccc(NC(=O)CCl)c1 + hydrogen peroxide, OO -> CS(=O)c1cccc(NC(=O)CCl)c1 + water, O", "type": "oxidation of the sulfur atom with hydrogen peroxide", "delta_h_ev": -2.181, "gibbs_energy_of_reaction_ev": -2.121}
{"reaction": "CSc1cccc(NC(=O)CCl)c1 + methane, C -> chloromethane, CCl + CSc1cccc(NC(C)=O)c1", "type": "exchange of groups with methane", "delta_h_ev": 0.126, "gibbs_energy_of_reaction_ev": 0.036}
{"reaction": "CSc1cccc(NC(=O)CCl)c1 + nitric acid, O[N+](=O)[O-] -> CSc1ccc([N+](=O)[O-])c(NC(=O)CCl)c1 + water, O", "type": "nitration of the aromatic ring with nitric acid", "delta_h_ev": -1.313, "gibbs_energy_of_reaction_ev": -1.228}
{"reaction": "CSc1cccc(NC(=O)CCl)c1 + chlorine, ClCl -> O=C(CCl)Nc1cccc(SCCl)c1 + hydrogen chloride, Cl", "type": "chlorination of a saturated carbon", "delta_h_ev": -1.120, "gibbs_energy_of_reaction_ev": -1.088}
{"reaction": "CSc1cccc(NC(=O)CCl)c1 + water, O -> CSc1cccc(N)c1 + O=C(O)CCl", "type": "hydrolysis of the C(=O)-N bond", "delta_h_ev": 0.323, "gibbs_energy_of_reaction_ev": 0.221}
{"reaction": "CSc1cccc(NC(=O)CCl)c1 + chlorine, ClCl -> CSc1cccc(NC(=O)C(Cl)Cl)c1 + hydrogen chloride, Cl", "type": "chlorination of a saturated carbon", "delta_h_ev": -1.007, "gibbs_energy_of_reaction_ev": -0.970}
{"reaction": "CSc1cccc(NC(=O)CCl)c1 + chlorine, ClCl -> CSc1cc(NC(=O)CCl)ccc1Cl + hydrogen chloride, Cl", "type": "chlorination of the aromatic ring", "delta_h_ev": -1.157, "gibbs_energy_of_reaction_ev": -1.137}